## Conformers of CCS(=O)(=O)c1c(N)c(OC)cn1P(C)C (calculated, gas phase, atoms numbered as in the SMILES, hydrogens last, ±0.004 eV)

conformer,shape,relative energy (eV)
1,C1-C2-S3-O4 -67°; C2-S3-C6-C7 108°; C6-C7-N8-H22 157°; C7-C9-O10-C11 178°; C12-N13-P14-C15 83°; hydrogen bond N8-H···O4 2.12 Å,0.000
2,C1-C2-S3-O4 63°; C2-S3-C6-C7 84°; C6-C7-N8-H22 162°; C7-C9-O10-C11 178°; C12-N13-P14-C15 -137°; hydrogen bond N8-H···O5 2.09 Å,0.021
3,C1-C2-S3-O4 175°; C2-S3-C6-C7 88°; C6-C7-N8-H22 154°; C7-C9-O10-C11 -80°; C12-N13-P14-C15 -10°; hydrogen bond N8-H···O4 2.14 Å,0.087